Proton affinities, computed (gas phase, 298.15 K, from a machine-learned potential, ±0.4 kcal/mol):

CP(C)(=O)CC=O:

ion formed,atom,proton affinity (kcal/mol)
CP(C)(=[OH+])CC=O,O,220.2

C[Si](C)(C)C=[O+][O-]:

ion formed,atom,proton affinity (kcal/mol)
C[Si](C)(C)C=[OH+2][O-],O,150.1

COC(=N)CCCl:

ion formed,atom,proton affinity (kcal/mol)
COC(=[NH2+])CCCl,N,222.2
C[OH+]C(=N)CCCl,O,180.6

CC(O)C=CS:

ion formed,atom,proton affinity (kcal/mol)
CC(O)C=C[SH2+],S,190.4

CCC1CC=CC(=O)C1:

ion formed,atom,proton affinity (kcal/mol)
CCC1CC=CC(=[OH+])C1,O,207.6

O=C(O)CC=CC=NF:

ion formed,atom,proton affinity (kcal/mol)
O=C(O)CC=CC=[NH+]F,N,204.1
OC(=[OH+])CC=CC=NF,O,198.7

Cc1cncc(F)c1:

ion formed,atom,proton affinity (kcal/mol)
Cc1c[nH+]cc(F)c1,N,219.2

C=CCC(C)C(=O)OC:

ion formed,atom,proton affinity (kcal/mol)
C=CCC(C)C(=[OH+])OC,O,204.9
C=CCC(C)C(=O)[OH+]C,O,189.4

CCCSCC#N:

ion formed,atom,proton affinity (kcal/mol)
CCCSCC#[NH+],N,189.7
CCC[SH+]CC#N,S,189.2

C#CC(CC#N)C(=O)O:

ion formed,atom,proton affinity (kcal/mol)
C#CC(CC#[NH+])C(=O)O,N,193.0
C#CC(CC#N)C(O)=[OH+],O,187.3
C#CC(CC#N)C(=O)[OH2+],O,170.1

O=C1CCC(CO)O1:

ion formed,atom,proton affinity (kcal/mol)
OCC1CCC(=[OH+])O1,O,205.3
O=C1CCC(CO)[OH+]1,O,187.9
O=C1CCC(C[OH2+])O1,O,185.0

O=C=CBr:

ion formed,atom,proton affinity (kcal/mol)
[OH+]=C=CBr,O,152.7